## Heats of reaction, computed (gas phase, 298.15 K, from a machine-learned potential, ±3 kJ/mol)

{"reaction": "Sc1nc2ccc(Cl)cc2[nH]1 + chlorine (ClCl) -> Sc1nc2c(Cl)cc(Cl)cc2[nH]1 + hydrogen chloride (Cl)", "type": "chlorination of the aromatic ring", "delta_h_kj_per_mol": -115.3, "gibbs_energy_of_reaction_kj_per_mol": -113.2}
{"reaction": "Sc1nc2ccc(Cl)cc2[nH]1 + nitric acid (O[N+](=O)[O-]) -> O=[N+]([O-])c1cc(Cl)cc2[nH]c(S)nc12 + water (O)", "type": "nitration of the aromatic ring with nitric acid", "delta_h_kj_per_mol": -102.6, "gibbs_energy_of_reaction_kj_per_mol": -96.6}
{"reaction": "Sc1nc2ccc(Cl)cc2[nH]1 + nitric acid (O[N+](=O)[O-]) -> O=[N+]([O-])c1c(Cl)ccc2nc(S)[nH]c12 + water (O)", "type": "nitration of the aromatic ring with nitric acid", "delta_h_kj_per_mol": -106.5, "gibbs_energy_of_reaction_kj_per_mol": -98.8}
{"reaction": "Sc1nc2ccc(Cl)cc2[nH]1 + chlorine (ClCl) -> Sc1nc2cc(Cl)c(Cl)cc2[nH]1 + hydrogen chloride (Cl)", "type": "chlorination of the aromatic ring", "delta_h_kj_per_mol": -110.7, "gibbs_energy_of_reaction_kj_per_mol": -108.3}